# Bond dissociation enthalpies, calculated (gas phase, 298.15 K, machine-learned potential, ±2 kJ/mol)

## C=C(C)C=CC=CC=O

| bond | radicals formed | bond dissociation enthalpy (kJ/mol) |
| --- | --- | --- |
| C-C | C=[C]C=CC=CC=O + methyl radical ([CH3]) | 362.5 |
| C-C | C=[C]C + [CH]=CC=CC=O | 485.1 |
| C-C | [CH]=CC(=C)C + [CH]=CC=O | 501.6 |
| C-C | [CH]=CC=CC(=C)C + formyl radical ([CH]=O) | 415.7 |
| C-H | [CH]=C(C)C=CC=CC=O + hydrogen atom ([H]) | 471.9 |
| C-H | [CH2]C(=C)C=CC=CC=O + hydrogen atom ([H]) | 381.1 |
| C-H | C=C(C)[C]=CC=CC=O + hydrogen atom ([H]) | 448.2 |
| C-H | C=C(C)C=[C]C=CC=O + hydrogen atom ([H]) | 419.6 |
| C-H | C=C(C)C=C[C]=CC=O + hydrogen atom ([H]) | 412.6 |
| C-H | C=C(C)C=CC=[C]C=O + hydrogen atom ([H]) | 474.5 |
| C-H | C=C(C)C=CC=C[C]=O + hydrogen atom ([H]) | 378.1 |

## C=C(C)C=CC=CCC#N

| bond | radicals formed | bond dissociation enthalpy (kJ/mol) |
| --- | --- | --- |
| C-C | C=[C]C=CC=CCC#N + methyl radical ([CH3]) | 366.1 |
| C-C | C=[C]C + [CH]=CC=CCC#N | 483.5 |
| C-C | [CH]=CC(=C)C + [CH]=CCC#N | 497.1 |
| C-C | [CH]=CC=CC(=C)C + [CH2]C#N | 397.4 |
| C-C | [CH2]C=CC=CC(=C)C + [C]#N | 410.6 |
| C-H | [CH]=C(C)C=CC=CCC#N + hydrogen atom ([H]) | 472.2 |
| C-H | [CH2]C(=C)C=CC=CCC#N + hydrogen atom ([H]) | 380.5 |
| C-H | C=C(C)[C]=CC=CCC#N + hydrogen atom ([H]) | 439.9 |
| C-H | C=C(C)C=[C]C=CCC#N + hydrogen atom ([H]) | 430.5 |
| C-H | C=C(C)C=C[C]=CCC#N + hydrogen atom ([H]) | 413.7 |
| C-H | C=C(C)C=CC=[C]CC#N + hydrogen atom ([H]) | 464.9 |
| C-H | C=C(C)C=CC=C[CH]C#N + hydrogen atom ([H]) | 311.7 |

## C=C(C)C=CC=CCO

| bond | radicals formed | bond dissociation enthalpy (kJ/mol) |
| --- | --- | --- |
| C-C | C=[C]C=CC=CCO + methyl radical ([CH3]) | 370.4 |
| C-C | C=[C]C + [CH]=CC=CCO | 482.3 |
| C-C | [CH]=CC(=C)C + [CH]=CCO | 493.0 |
| C-C | [CH]=CC=CC(=C)C + [CH2]O | 412.8 |
| C-O | [CH2]C=CC=CC(=C)C + hydroxyl radical ([OH]) | 300.0 |
| C-H | [CH]=C(C)C=CC=CCO + hydrogen atom ([H]) | 472.8 |
| C-H | [CH2]C(=C)C=CC=CCO + hydrogen atom ([H]) | 380.5 |
| C-H | C=C(C)[C]=CC=CCO + hydrogen atom ([H]) | 439.4 |
| C-H | C=C(C)C=[C]C=CCO + hydrogen atom ([H]) | 430.4 |
| C-H | C=C(C)C=C[C]=CCO + hydrogen atom ([H]) | 409.3 |
| C-H | C=C(C)C=CC=[C]CO + hydrogen atom ([H]) | 462.1 |
| C-H | C=C(C)C=CC=C[CH]O + hydrogen atom ([H]) | 306.1 |
| O-H | C=C(C)C=CC=CC[O] + hydrogen atom ([H]) | 442.3 |

## C=CC=CC(=O)O

| bond | radicals formed | bond dissociation enthalpy (kJ/mol) |
| --- | --- | --- |
| C-C | vinyl radical ([CH]=C) + [CH]=CC(=O)O | 493.8 |
| C-C | [CH]=CC=C + O=[C]O | 444.4 |
| C-O | C=CC=C[C]=O + hydroxyl radical ([OH]) | 454.7 |
| C-H | [CH]=CC=CC(=O)O + hydrogen atom ([H]) | 469.3 |
| C-H | C=[C]C=CC(=O)O + hydrogen atom ([H]) | 416.1 |
| C-H | C=C[C]=CC(=O)O + hydrogen atom ([H]) | 433.6 |
| C-H | C=CC=[C]C(=O)O + hydrogen atom ([H]) | 474.6 |
| O-H | C=CC=CC([O])=O + hydrogen atom ([H]) | 459.1 |

## C=CC=CC(C)=O

| bond | radicals formed | bond dissociation enthalpy (kJ/mol) |
| --- | --- | --- |
| C-C | vinyl radical ([CH]=C) + [CH]=CC(C)=O | 486.6 |
| C-C | [CH]=CC=C + acetyl radical (C[C]=O) | 407.2 |
| C-C | C=CC=C[C]=O + methyl radical ([CH3]) | 352.3 |
| C-H | [CH]=CC=CC(C)=O + hydrogen atom ([H]) | 471.3 |
| C-H | C=[C]C=CC(C)=O + hydrogen atom ([H]) | 412.9 |
| C-H | C=C[C]=CC(C)=O + hydrogen atom ([H]) | 424.1 |
| C-H | C=CC=[C]C(C)=O + hydrogen atom ([H]) | 466.6 |
| C-H | [CH2]C(=O)C=CC=C + hydrogen atom ([H]) | 401.9 |

## C=CC=CC=CC(=C)C

| bond | radicals formed | bond dissociation enthalpy (kJ/mol) |
| --- | --- | --- |
| C-C | vinyl radical ([CH]=C) + [CH]=CC=CC(=C)C | 492.8 |
| C-C | [CH]=CC=C + [CH]=CC(=C)C | 499.1 |
| C-C | [CH]=CC=CC=C + C=[C]C | 483.1 |
| C-C | C=[C]C=CC=CC=C + methyl radical ([CH3]) | 353.2 |
| C-H | [CH]=CC=CC=CC(=C)C + hydrogen atom ([H]) | 468.0 |
| C-H | C=[C]C=CC=CC(=C)C + hydrogen atom ([H]) | 392.6 |
| C-H | C=C[C]=CC=CC(=C)C + hydrogen atom ([H]) | 434.9 |
| C-H | C=CC=[C]C=CC(=C)C + hydrogen atom ([H]) | 415.9 |
| C-H | C=CC=C[C]=CC(=C)C + hydrogen atom ([H]) | 408.5 |
| C-H | C=CC=CC=[C]C(=C)C + hydrogen atom ([H]) | 440.4 |
| C-H | [CH]=C(C)C=CC=CC=C + hydrogen atom ([H]) | 471.7 |
| C-H | [CH2]C(=C)C=CC=CC=C + hydrogen atom ([H]) | 380.4 |

## C=CC=CC=CC(C)=O

| bond | radicals formed | bond dissociation enthalpy (kJ/mol) |
| --- | --- | --- |
| C-C | vinyl radical ([CH]=C) + [CH]=CC=CC(C)=O | 496.7 |
| C-C | [CH]=CC=C + [CH]=CC(C)=O | 497.0 |
| C-C | [CH]=CC=CC=C + acetyl radical (C[C]=O) | 408.9 |
| C-C | C=CC=CC=C[C]=O + methyl radical ([CH3]) | 351.9 |
| C-H | [CH]=CC=CC=CC(C)=O + hydrogen atom ([H]) | 468.4 |
| C-H | C=[C]C=CC=CC(C)=O + hydrogen atom ([H]) | 394.6 |
| C-H | C=C[C]=CC=CC(C)=O + hydrogen atom ([H]) | 434.5 |
| C-H | C=CC=[C]C=CC(C)=O + hydrogen atom ([H]) | 424.1 |
| C-H | C=CC=C[C]=CC(C)=O + hydrogen atom ([H]) | 403.7 |
| C-H | C=CC=CC=[C]C(C)=O + hydrogen atom ([H]) | 467.2 |
| C-H | [CH2]C(=O)C=CC=CC=C + hydrogen atom ([H]) | 401.5 |

## C=CC=CC=CC(F)F

| bond | radicals formed | bond dissociation enthalpy (kJ/mol) |
| --- | --- | --- |
| C-C | vinyl radical ([CH]=C) + [CH]=CC=CC(F)F | 492.7 |
| C-C | [CH]=CC=C + [CH]=CC(F)F | 498.3 |
| C-C | [CH]=CC=CC=C + F[CH]F | 444.0 |
| C-F | C=CC=CC=C[CH]F + fluorine atom ([F]) | 410.4 |
| C-H | [CH]=CC=CC=CC(F)F + hydrogen atom ([H]) | 468.4 |
| C-H | C=[C]C=CC=CC(F)F + hydrogen atom ([H]) | 405.2 |
| C-H | C=C[C]=CC=CC(F)F + hydrogen atom ([H]) | 434.1 |
| C-H | C=CC=[C]C=CC(F)F + hydrogen atom ([H]) | 436.0 |
| C-H | C=CC=C[C]=CC(F)F + hydrogen atom ([H]) | 407.1 |
| C-H | C=CC=CC=[C]C(F)F + hydrogen atom ([H]) | 473.7 |
| C-H | C=CC=CC=C[C](F)F + hydrogen atom ([H]) | 343.5 |